# Proton affinities of NN=Cc1ccncc1, computed (isolated molecules, 298.15 K, machine-learned potential, ±0.5 kcal/mol)

| ion formed | atom | proton affinity (kcal/mol) |
| --- | --- | --- |
| NN=Cc1cc[nH+]cc1 | N | 231.3 |
| N[NH+]=Cc1ccncc1 | N | 208.0 |
| [NH3+]N=Cc1ccncc1 | N | 202.7 |